# Calculated enthalpies of isomers of C15H19BrO3S2 (isolated molecules, 298.15 K, ±0.3 kcal/mol)

isomer: ΔH relative to the lowest isomer listed (kcal/mol)
CC(C)c1c(O)cc(Br)cc1S(=O)(=O)[C@@H]1CCS[C@H]2C[C@H]21: 0.8
CC(C)c1c(O)cc(Br)cc1S(=O)(=O)[C@@H]1CCS[C@@H]2C[C@H]12: 0.0